## Calculated tautomeric equilibria (isolated molecules, 298.15 K, machine-learned potential, ±1 kJ/mol)

tautomer A: tautomer B | ΔH (A to B) (kJ/mol) | ΔG (A to B) (kJ/mol)
- CC(F)=CO: CC(F)C=O | -25 | -28